## Calculated bond strengths (isolated molecules, 298.15 K, ±0.02 eV)

### CNC1CCC(Cl)CC1

bond,radicals formed,bond dissociation enthalpy (eV)
C-H,CNC1[CH]CC(Cl)CC1 + [H],4.330
C-H,CNC1C[CH]C(Cl)CC1 + [H],4.269
C-H,CNC1CC[C](Cl)CC1 + [H],4.196
N-H,C[N]C1CCC(Cl)CC1 + [H],4.106
C-H,[CH2]NC1CCC(Cl)CC1 + [H],4.002
C-H,CN[C]1CCC(Cl)CC1 + [H],3.958
C-Cl,CNC1CC[CH]CC1 + [Cl],3.746
C-N,C[NH] + ClC1CC[CH]CC1,3.603
C-N,[CH3] + [NH]C1CCC(Cl)CC1,3.549

### CNC1CCC(F)(C(F)(F)F)CC1

bond,radicals formed,bond dissociation enthalpy (eV)
C-F,CNC1CCC(F)([C](F)F)CC1 + [F],5.467
C-F,CNC1CC[C](C(F)(F)F)CC1 + [F],4.893
C-H,CNC1C[CH]C(F)(C(F)(F)F)CC1 + [H],4.352
C-H,CNC1[CH]CC(F)(C(F)(F)F)CC1 + [H],4.334
C-C,CNC1CC[C](F)CC1 + F[C](F)F,4.220
N-H,C[N]C1CCC(F)(C(F)(F)F)CC1 + [H],4.103
C-H,CN[C]1CCC(F)(C(F)(F)F)CC1 + [H],4.028
C-H,[CH2]NC1CCC(F)(C(F)(F)F)CC1 + [H],3.978
C-N,C[NH] + FC(F)(F)C1(F)CC[CH]CC1,3.585
C-N,[CH3] + [NH]C1CCC(F)(C(F)(F)F)CC1,3.548

### CNC1CCC(N(C)c2ccccc2C(C)c2cccnc2)NC1

bond,radicals formed,bond dissociation enthalpy (eV)
C-H,CNC1CCC(N(C)c2ccccc2C(C)c2c[c]cnc2)NC1 + [H],4.892
C-H,CNC1CCC(N(C)c2cc[c]cc2C(C)c2cccnc2)NC1 + [H],4.888
C-H,CNC1CCC(N(C)c2[c]cccc2C(C)c2cccnc2)NC1 + [H],4.873
C-H,CNC1CCC(N(C)c2c[c]ccc2C(C)c2cccnc2)NC1 + [H],4.871
C-H,CNC1CCC(N(C)c2ccccc2C(C)c2[c]ccnc2)NC1 + [H],4.858
C-H,CNC1CCC(N(C)c2ccc[c]c2C(C)c2cccnc2)NC1 + [H],4.824
C-H,CNC1CCC(N(C)c2ccccc2C(C)c2cc[c]nc2)NC1 + [H],4.662
C-H,CNC1CCC(N(C)c2ccccc2C(C)c2[c]nccc2)NC1 + [H],4.655
C-H,[CH2]C(c1cccnc1)c1ccccc1N(C)C1CCC(NC)CN1 + [H],4.462
C-H,CNC1C[CH]C(N(C)c2ccccc2C(C)c2cccnc2)NC1 + [H],4.291
C-H,CNC1[CH]CC(N(C)c2ccccc2C(C)c2cccnc2)NC1 + [H],4.278
C-N,C[N]C1CCC(NC)CN1 + CC(c1[c]cccc1)c1cccnc1,4.185
N-H,CNC1CCC(N(C)c2ccccc2C(C)c2cccnc2)[N]C1 + [H],4.118
C-H,CNC1[CH]NC(N(C)c2ccccc2C(C)c2cccnc2)CC1 + [H],4.061
N-H,C[N]C1CCC(N(C)c2ccccc2C(C)c2cccnc2)NC1 + [H],4.049
C-H,CN[C]1CCC(N(C)c2ccccc2C(C)c2cccnc2)NC1 + [H],4.040
C-C,C[CH]c1ccccc1N(C)C1CCC(NC)CN1 + [c]1cccnc1,4.039
C-H,[CH2]N(c1ccccc1C(C)c1cccnc1)C1CCC(NC)CN1 + [H],4.038
C-H,[CH2]NC1CCC(N(C)c2ccccc2C(C)c2cccnc2)NC1 + [H],3.968
C-H,CNC1CC[C](N(C)c2ccccc2C(C)c2cccnc2)NC1 + [H],3.885
C-C,CNC1CCC(N(C)c2[c]cccc2)NC1 + C[CH]c1cccnc1,3.811
C-H,CNC1CCC(N(C)c2ccccc2[C](C)c2cccnc2)NC1 + [H],3.773
C-N,C[NH] + CC(c1cccnc1)c1ccccc1N(C)C1CC[CH]CN1,3.609
C-N,[CH3] + CC(c1cccnc1)c1ccccc1N(C)C1CCC([NH])CN1,3.507
C-C,CNC1CCC(N(C)c2ccccc2[CH]c2cccnc2)NC1 + [CH3],3.186
C-N,CNC1CCC([N]c2ccccc2C(C)c2cccnc2)NC1 + [CH3],2.999
C-N,CNC1CC[CH]NC1 + C[N]c1ccccc1C(C)c1cccnc1,2.877